# Calculated conformers (isolated molecules, atoms numbered as in the SMILES, hydrogens last, machine-learned potential, ±0.1 kcal/mol)

## CP(C)C#C[C@H](O)CS(=O)(=O)c1nn[nH]n1

conformer: shape | relative energy (kcal/mol)
1: C5-C6-O7-H24 -62°; C5-C6-C8-S9 57°; C6-C8-S9-O10 163°; C8-S9-C12-N13 -49°; hydrogen bond O7-H···O11 2.09 Å | 0.00
2: C5-C6-O7-H24 -68°; C5-C6-C8-S9 63°; C6-C8-S9-O10 169°; C8-S9-C12-N13 133°; hydrogen bond O7-H···O11 2.04 Å | 0.35
3: C5-C6-O7-H24 48°; C5-C6-C8-S9 -72°; C6-C8-S9-O10 -40°; C8-S9-C12-N13 56° | 1.66
4: C5-C6-O7-H24 60°; C5-C6-C8-S9 -170°; C6-C8-S9-O10 172°; C8-S9-C12-N13 -53° | 3.88

## Nc1ccc(/C=N\C(=O)Cc2cccs2)cc1

1: H18-N1-C2-C3 -158°; C4-C5-C6-N7 -161°; C6-N7-C8-O9 -87°; N7-C8-C10-C11 -81°; C8-C10-C11-C12 87° | 0.00
2: H18-N1-C2-C3 -158°; C4-C5-C6-N7 -27°; C6-N7-C8-O9 92°; N7-C8-C10-C11 64°; C8-C10-C11-C12 81° | 0.08
3: H18-N1-C2-C3 -159°; C4-C5-C6-N7 -149°; C6-N7-C8-O9 -94°; N7-C8-C10-C11 -55°; C8-C10-C11-C12 91° | 0.27
4: H18-N1-C2-C3 -159°; C4-C5-C6-N7 25°; C6-N7-C8-O9 -90°; N7-C8-C10-C11 -66°; C8-C10-C11-C12 -82° | 0.29